# Enthalpies of homolysis (computed, gas phase, 298.15 K, from a machine-learned potential, ±0.6 kcal/mol)

## CC(C)c1ncccc1-c1ccccc1

| bond | radicals formed | enthalpy of homolysis (kcal/mol) |
| --- | --- | --- |
| C-C | methyl radical, [CH3] + C[CH]c1ncccc1-c1ccccc1 | 76.7 |
| C-C | isopropyl radical, C[CH]C + [c]1ncccc1-c1ccccc1 | 95.6 |
| C-C | CC(C)c1[c]cccn1 + phenyl radical, [c]1ccccc1 | 116.3 |
| C-H | [CH2]C(C)c1ncccc1-c1ccccc1 + hydrogen atom, [H] | 102.0 |
| C-H | C[C](C)c1ncccc1-c1ccccc1 + hydrogen atom, [H] | 88.9 |
| C-H | CC(C)c1n[c]ccc1-c1ccccc1 + hydrogen atom, [H] | 106.8 |
| C-H | CC(C)c1nc[c]cc1-c1ccccc1 + hydrogen atom, [H] | 113.2 |
| C-H | CC(C)c1ncc[c]c1-c1ccccc1 + hydrogen atom, [H] | 112.1 |
| C-H | CC(C)c1ncccc1-c1[c]cccc1 + hydrogen atom, [H] | 113.0 |
| C-H | CC(C)c1ncccc1-c1c[c]ccc1 + hydrogen atom, [H] | 112.6 |
| C-H | CC(C)c1ncccc1-c1cc[c]cc1 + hydrogen atom, [H] | 112.9 |

## CC(=O)OCCc1ccc(F)cc1

| bond | radicals formed | enthalpy of homolysis (kcal/mol) |
| --- | --- | --- |
| C-C | methyl radical, [CH3] + O=[C]OCCc1ccc(F)cc1 | 94.5 |
| C-O | acetyl radical, C[C]=O + [O]CCc1ccc(F)cc1 | 100.2 |
| C-O | CC([O])=O + [CH2]Cc1ccc(F)cc1 | 89.9 |
| C-C | [CH2]OC(C)=O + [CH2]c1ccc(F)cc1 | 77.9 |
| C-C | [CH2]COC(C)=O + Fc1cc[c]cc1 | 104.8 |
| C-F | CC(=O)OCCc1cc[c]cc1 + fluorine atom, [F] | 126.6 |
| C-H | [CH2]C(=O)OCCc1ccc(F)cc1 + hydrogen atom, [H] | 98.5 |
| C-H | CC(=O)O[CH]Cc1ccc(F)cc1 + hydrogen atom, [H] | 98.6 |
| C-H | CC(=O)OC[CH]c1ccc(F)cc1 + hydrogen atom, [H] | 90.0 |
| C-H | CC(=O)OCCc1[c]cc(F)cc1 + hydrogen atom, [H] | 112.9 |
| C-H | CC(=O)OCCc1c[c]c(F)cc1 + hydrogen atom, [H] | 115.1 |

## C#CCC=CC(=O)CCc1ccccc1

| bond | radicals formed | enthalpy of homolysis (kcal/mol) |
| --- | --- | --- |
| C-C | [C]#C + [CH2]C=CC(=O)CCc1ccccc1 | 107.4 |
| C-C | C#C[CH2] + [CH]=CC(=O)CCc1ccccc1 | 90.1 |
| C-C | [CH]=CCC#C + O=[C]CCc1ccccc1 | 97.4 |
| C-C | C#CCC=C[C]=O + [CH2]Cc1ccccc1 | 84.3 |
| C-C | C#CCC=CC([CH2])=O + benzyl radical, [CH2]c1ccccc1 | 71.6 |
| C-C | C#CCC=CC(=O)C[CH2] + phenyl radical, [c]1ccccc1 | 102.5 |
| C-H | [C]#CCC=CC(=O)CCc1ccccc1 + hydrogen atom, [H] | 133.3 |
| C-H | C#C[CH]C=CC(=O)CCc1ccccc1 + hydrogen atom, [H] | 76.9 |
| C-H | C#CC[C]=CC(=O)CCc1ccccc1 + hydrogen atom, [H] | 108.5 |
| C-H | C#CCC=[C]C(=O)CCc1ccccc1 + hydrogen atom, [H] | 107.9 |
| C-H | C#CCC=CC(=O)[CH]Cc1ccccc1 + hydrogen atom, [H] | 92.0 |
| C-H | C#CCC=CC(=O)C[CH]c1ccccc1 + hydrogen atom, [H] | 89.1 |
| C-H | C#CCC=CC(=O)CCc1[c]cccc1 + hydrogen atom, [H] | 112.4 |
| C-H | C#CCC=CC(=O)CCc1c[c]ccc1 + hydrogen atom, [H] | 112.5 |
| C-H | C#CCC=CC(=O)CCc1cc[c]cc1 + hydrogen atom, [H] | 112.7 |

## O=Cc1ccc2cccc(C(F)(F)F)c2c1

| bond | radicals formed | enthalpy of homolysis (kcal/mol) |
| --- | --- | --- |
| C-C | formyl radical, [CH]=O + FC(F)(F)c1cccc2cc[c]cc12 | 99.4 |
| C-C | O=Cc1ccc2ccc[c]c2c1 + F[C](F)F | 109.4 |
| C-F | O=Cc1ccc2cccc([C](F)F)c2c1 + fluorine atom, [F] | 117.7 |
| C-H | O=[C]c1ccc2cccc(C(F)(F)F)c2c1 + hydrogen atom, [H] | 91.5 |
| C-H | O=Cc1[c]cc2cccc(C(F)(F)F)c2c1 + hydrogen atom, [H] | 115.0 |
| C-H | O=Cc1c[c]c2cccc(C(F)(F)F)c2c1 + hydrogen atom, [H] | 113.4 |
| C-H | O=Cc1ccc2[c]ccc(C(F)(F)F)c2c1 + hydrogen atom, [H] | 113.6 |
| C-H | O=Cc1ccc2c[c]cc(C(F)(F)F)c2c1 + hydrogen atom, [H] | 113.6 |
| C-H | O=Cc1ccc2cc[c]c(C(F)(F)F)c2c1 + hydrogen atom, [H] | 114.2 |
| C-H | O=Cc1[c]c2c(C(F)(F)F)cccc2cc1 + hydrogen atom, [H] | 113.8 |

## CC(C)CCC(C)F

| bond | radicals formed | enthalpy of homolysis (kcal/mol) |
| --- | --- | --- |
| C-C | methyl radical, [CH3] + C[CH]CCC(C)F | 87.9 |
| C-C | isopropyl radical, C[CH]C + [CH2]CC(C)F | 87.3 |
| C-C | [CH2]C(C)C + [CH2]C(C)F | 90.2 |
| C-C | [CH2]CC(C)C + C[CH]F | 91.0 |
| C-C | CC(C)CC[CH]F + methyl radical, [CH3] | 92.5 |
| C-F | C[CH]CCC(C)C + fluorine atom, [F] | 115.3 |
| C-H | [CH2]C(C)CCC(C)F + hydrogen atom, [H] | 101.8 |
| C-H | C[C](C)CCC(C)F + hydrogen atom, [H] | 96.8 |
| C-H | CC(C)[CH]CC(C)F + hydrogen atom, [H] | 99.2 |
| C-H | CC(F)[CH]CC(C)C + hydrogen atom, [H] | 99.7 |
| C-H | C[C](F)CCC(C)C + hydrogen atom, [H] | 98.0 |
| C-H | [CH2]C(F)CCC(C)C + hydrogen atom, [H] | 103.3 |

## O=Cc1cccc(CCCO)c1

| bond | radicals formed | enthalpy of homolysis (kcal/mol) |
| --- | --- | --- |
| C-C | formyl radical, [CH]=O + OCCCc1c[c]ccc1 | 99.2 |
| C-C | O=Cc1c[c]ccc1 + [CH2]CCO | 104.1 |
| C-C | [CH2]c1cccc(C=O)c1 + [CH2]CO | 78.6 |
| C-C | [CH2]Cc1cccc(C=O)c1 + [CH2]O | 87.8 |
| C-O | [CH2]CCc1cccc(C=O)c1 + hydroxyl radical, [OH] | 94.9 |
| C-H | O=[C]c1cccc(CCCO)c1 + hydrogen atom, [H] | 90.9 |
| C-H | O=Cc1[c]ccc(CCCO)c1 + hydrogen atom, [H] | 113.6 |
| C-H | O=Cc1c[c]cc(CCCO)c1 + hydrogen atom, [H] | 112.7 |
| C-H | O=Cc1cc[c]c(CCCO)c1 + hydrogen atom, [H] | 112.5 |
| C-H | O=Cc1cccc([CH]CCO)c1 + hydrogen atom, [H] | 89.1 |
| C-H | O=Cc1cccc(C[CH]CO)c1 + hydrogen atom, [H] | 100.0 |
| C-H | O=Cc1cccc(CC[CH]O)c1 + hydrogen atom, [H] | 95.3 |
| O-H | [O]CCCc1cccc(C=O)c1 + hydrogen atom, [H] | 105.3 |
| C-H | O=Cc1[c]c(CCCO)ccc1 + hydrogen atom, [H] | 113.2 |